Computed bond dissociation enthalpies (gas phase, 298.15 K, machine-learned potential, ±1.9 kJ/mol)

**CN=C(C)C(C)=O**

| bond | radicals formed | bond dissociation enthalpy (kJ/mol) |
| --- | --- | --- |
| C-H | [CH2]C(=O)C(C)=NC + hydrogen atom, [H] | 400.5 |
| C-H | [CH2]C(=NC)C(C)=O + hydrogen atom, [H] | 383.3 |
| C-C | CN=[C]C(C)=O + methyl radical, [CH3] | 371.1 |
| C-C | CN=C(C)[C]=O + methyl radical, [CH3] | 358.3 |
| C-H | [CH2]N=C(C)C(C)=O + hydrogen atom, [H] | 352.1 |
| C-C | C[C]=NC + acetyl radical, C[C]=O | 337.5 |
| C-N | methyl radical, [CH3] + CC(=[N])C(C)=O | 305.6 |

**CC(C)(C)CC(O)CO**

| bond | radicals formed | bond dissociation enthalpy (kJ/mol) |
| --- | --- | --- |
| O-H | CC(C)(C)CC([O])CO + hydrogen atom, [H] | 445.0 |
| O-H | CC(C)(C)CC(O)C[O] + hydrogen atom, [H] | 439.7 |
| C-H | [CH2]C(C)(C)CC(O)CO + hydrogen atom, [H] | 426.2 |
| C-H | CC(C)(C)[CH]C(O)CO + hydrogen atom, [H] | 415.8 |
| C-O | [CH2]C(O)CC(C)(C)C + hydroxyl radical, [OH] | 403.6 |
| C-O | CC(C)(C)C[CH]CO + hydroxyl radical, [OH] | 400.3 |
| C-H | CC(C)(C)CC(O)[CH]O + hydrogen atom, [H] | 395.8 |
| C-H | CC(C)(C)C[C](O)CO + hydrogen atom, [H] | 385.9 |
| C-C | methyl radical, [CH3] + C[C](C)CC(O)CO | 358.9 |
| C-C | tert-butyl radical, C[C](C)C + [CH2]C(O)CO | 357.0 |
| C-C | [CH2]C(C)(C)C + O[CH]CO | 355.2 |
| C-C | CC(C)(C)C[CH]O + [CH2]O | 351.3 |

**NCc1nccs1**

| bond | radicals formed | bond dissociation enthalpy (kJ/mol) |
| --- | --- | --- |
| C-H | NCc1nc[c]s1 + hydrogen atom, [H] | 492.8 |
| C-H | NCc1n[c]cs1 + hydrogen atom, [H] | 477.7 |
| N-H | [NH]Cc1nccs1 + hydrogen atom, [H] | 417.5 |
| C-C | [CH2]N + [c]1nccs1 | 403.3 |
| C-H | N[CH]c1nccs1 + hydrogen atom, [H] | 320.9 |
| C-N | amino radical, [NH2] + [CH2]c1nccs1 | 303.4 |

**O=C(O)N1CCCNC1**

| bond | radicals formed | bond dissociation enthalpy (kJ/mol) |
| --- | --- | --- |
| O-H | [O]C(=O)N1CCCNC1 + hydrogen atom, [H] | 452.2 |
| C-O | O=[C]N1CCCNC1 + hydroxyl radical, [OH] | 450.6 |
| C-H | O=C(O)N1C[CH]CNC1 + hydrogen atom, [H] | 422.7 |
| N-H | O=C(O)N1CCC[N]C1 + hydrogen atom, [H] | 411.0 |
| C-N | O=[C]O + C1C[N]CNC1 | 410.4 |
| C-H | O=C(O)N1[CH]CCNC1 + hydrogen atom, [H] | 400.5 |
| C-H | O=C(O)N1CC[CH]NC1 + hydrogen atom, [H] | 393.4 |
| C-H | O=C(O)N1[CH]NCCC1 + hydrogen atom, [H] | 382.2 |